Bonds broken and formed, calculated (isolated molecules, 298.15 K, bond dissociation enthalpies in kJ/mol, ±2 kJ/mol):

O=CC(C(=O)O)C(=O)O + chloromethane, CCl -> acetaldehyde, CC=O + O=C(O)C(Cl)C(=O)O
Broken: C-C in O=CC(C(=O)O)C(=O)O 307.6, C-Cl in chloromethane, CCl 349.7
Formed: C-C in acetaldehyde, CC=O 353.0, C-Cl in O=C(O)C(Cl)C(=O)O 284.5
ΔH = 657.3 - 637.5 = 19.8 kJ/mol